Calculated electron affinities of radicals (gas phase, 298.15 K, ±0.03 eV)

radical,anion,electron affinity (eV)
CN(c1cnnc(C([O])=O)c1)c1nccc2c1CC2,CN(c1cnnc(C(=O)[O-])c1)c1nccc2c1CC2,3.923